# Calculated isomers (gas phase, 298.15 K)

## C15H22N6O (±4 kJ/mol)

isomer: relative enthalpy (kJ/mol)
C=Cc1nnc(CCc2nc(N)c(NN)cc2C(C)(C)C)o1: 0.0
CN[C@H]1C[C@@H](C[C@@H](Cc2cnccn2)N(C)C)c2onnc21: 148.5

## C17H28O2 (±1.2 kJ/mol)

C(=C/[C@H]1CCCC[C@@H]2CCOC[C@H]21)/[C@@H]1CCCOC1: 0.0
C(=C/[C@H]1CCCC[C@H]2CCOC[C@H]21)/[C@@H]1CCCOC1: 3.3
C(=C/[C@H]1CCCC[C@@H]2CCOC[C@@H]21)/[C@H]1CCCOC1: 9.2
C(=C/[C@H]1CCCC[C@H]2CCOC[C@H]21)/[C@H]1CCCOC1: 20.3